## Calculated conformers of CC(C)(C)[C@@H]1CCCC[C@H]1S (gas phase, atoms numbered as in the SMILES, hydrogens last, ±0.1 kcal/mol)

conformer  shape                                                                              energy above the lowest (kcal/mol)
1          C1-C2-C5-C6 -39°; C9-C10-S11-H31 -44°; C2 on C5 equatorial; S11 on C10 equatorial  0.00
2          C1-C2-C5-C6 -51°; C9-C10-S11-H31 -57°                                              1.46
3          C1-C2-C5-C6 -158°; C9-C10-S11-H31 -174°; C2 on C5 axial; S11 on C10 axial          1.59
4          C1-C2-C5-C6 -168°; C9-C10-S11-H31 -176°                                            4.27
5          C1-C2-C5-C6 52°; C9-C10-S11-H31 -36°                                               4.48